Cube of single atoms of S and Zn, Zn17S2, computed:

Start (Å):
Zn -0.05 0.02 -0.07
Zn 2.00 0.12 0.02
Zn 4.03 0.04 0.14
Zn 4.20 1.76 -0.04
Zn 4.25 3.83 0.02
Zn 2.77 4.22 -0.06
Zn 0.62 4.29 0.03
Zn 0.01 2.93 0.03
Zn 0.03 0.07 3.23
Zn 2.95 0.07 4.29
Zn 4.27 0.68 4.24
Zn 4.24 2.61 4.25
Zn 3.76 4.35 4.37
Zn 1.78 4.27 4.24
Zn -0.05 4.08 4.18
Zn -0.08 2.07 4.33
S 4.22 -0.06 1.97
Zn 4.17 4.25 2.14
S 0.04 4.27 2.16

Relaxed: Zn17S2
Energy released: 52.7 eV, ±2%

Heated to 2200 K, 1.5 ps at each temperature: Zn7S2, Zn2 and 8 Zn

Stick-man of single atoms of C and O, C9O10:

Start (Å):
O 1.59 -0.11 -0.05
C 0.67 1.15 -0.04
O -0.75 1.22 -0.02
C -1.47 0.02 -0.14
O -0.78 -1.27 0.13
C 0.76 -1.31 -0.02
O -0.02 -3.05 0.06
C 0.02 -4.43 0.02
O -0.07 -5.87 0.00
C -3.54 -2.31 0.05
O -2.02 -2.48 -0.08
C 2.13 -2.38 0.04
O 3.48 -2.14 0.02
C -2.48 -9.91 0.05
O -1.77 -8.70 -0.04
C -1.06 -7.69 0.09
O 0.99 -7.58 0.06
C 1.77 -8.69 0.02
O 2.45 -9.99 -0.05

Relaxed: C4O4, 2 CO2, 2 CO and C
Energy released: 24.6 eV, ±2%

Relaxed positions (Å):
O (1.62, -1.55, -0.06); C (1.07, -0.57, -0.78); O (-0.24, -0.35, -0.43); C (-1.08, -1.20, 0.21); O (-0.41, -2.14, 0.90); C (0.93, -2.22, 0.90); O (0.02, -3.42, -1.74); C (-0.32, -4.50, -2.01); O (-0.64, -5.57, -2.29); C (-4.08, -3.33, -0.91); O (-3.14, -3.59, -1.47); C (1.57, -3.09, 1.83); O (2.73, -3.33, 1.93); C (-1.86, -9.21, 1.31); O (-1.22, -6.00, 1.96); C (-1.21, -5.32, 1.07); O (1.77, -5.60, -0.24); C (2.05, -6.72, -0.10); O (2.32, -7.83, 0.03)

Heated to 2200 K, 1.5 ps at each temperature: 2 CO2 (carbon dioxide), C2O and 5 CO (carbon monoxide)